Proton affinities, calculated (isolated molecules, 298.15 K, from a machine-learned potential, ±0.5 kcal/mol)

CSCC#CCC(N)=O

| ion formed | atom | proton affinity (kcal/mol) |
| --- | --- | --- |
| CSCC#CCC(N)=[OH+] | O | 210.9 |

c1cc(C2CC2)ncn1

| ion formed | atom | proton affinity (kcal/mol) |
| --- | --- | --- |
| c1cc(C2CC2)nc[nH+]1 | N | 221.5 |
| c1cc(C2CC2)[nH+]cn1 | N | 218.6 |

CC(N=[N+]=[N-])C(N)=O

| ion formed | atom | proton affinity (kcal/mol) |
| --- | --- | --- |
| CC(N=[N+]=[N-])C(N)=[OH+] | O | 206.6 |